# Conformers, computed (gas phase, atoms numbered as in the SMILES, hydrogens last, ±0.1 kcal/mol)

## NS(=O)(=O)[C@H]1C[C@H](/N=C/[C@]23CCC[C@H](C(=O)O)C[C@@H]2C3)C[C@H]1F

| conformer | shape | ΔE (kcal/mol) |
| --- | --- | --- |
| 1 | H24-N1-S2-O3 -157°; N1-S2-C5-C6 177°; C6-C7-N8-C9 128°; N8-C9-C10-C11 -5°; C13-C14-C15-O16 -86° | 0.00 |
| 2 | H24-N1-S2-O3 -105°; N1-S2-C5-C6 -51°; C6-C7-N8-C9 125°; N8-C9-C10-C11 -6°; C13-C14-C15-O16 125° | 0.50 |
| 3 | H24-N1-S2-O3 -21°; N1-S2-C5-C6 -167°; C6-C7-N8-C9 131°; N8-C9-C10-C11 -2°; C13-C14-C15-O16 -79° | 0.82 |
| 4 | H24-N1-S2-O3 125°; N1-S2-C5-C6 74°; C6-C7-N8-C9 134°; N8-C9-C10-C11 0°; C13-C14-C15-O16 -82° | 1.59 |

## C=C/C=N/OC(=O)CCl

| conformer | shape | ΔE (kcal/mol) |
| --- | --- | --- |
| 1 | C1-C2-C3-N4 -180°; C3-N4-O5-C6 180°; N4-O5-C6-O7 180°; O5-C6-C8-Cl9 -180° | 0.00 |
| 2 | C1-C2-C3-N4 -179°; C3-N4-O5-C6 176°; N4-O5-C6-O7 174°; O5-C6-C8-Cl9 -73° | 0.43 |
| 3 | C1-C2-C3-N4 -180°; C3-N4-O5-C6 -175°; N4-O5-C6-O7 0°; O5-C6-C8-Cl9 -54° | 0.47 |
| 4 | C1-C2-C3-N4 -180°; C3-N4-O5-C6 180°; N4-O5-C6-O7 -1°; O5-C6-C8-Cl9 180° | 0.47 |
| 5 | C1-C2-C3-N4 0°; C3-N4-O5-C6 180°; N4-O5-C6-O7 -180°; O5-C6-C8-Cl9 180° | 3.27 |

## NS(=O)(=O)c1ccnc(Cc2nnno2)c1

| conformer | shape | ΔE (kcal/mol) |
| --- | --- | --- |
| 1 | H17-N1-S2-O3 -133°; N1-S2-C5-C6 -98°; N8-C9-C10-C11 117°; C9-C10-C11-N12 97° | 0.00 |
| 2 | H17-N1-S2-O3 -133°; N1-S2-C5-C6 96°; N8-C9-C10-C11 -105°; C9-C10-C11-N12 -92° | 0.07 |
| 3 | H17-N1-S2-O3 131°; N1-S2-C5-C6 -87°; N8-C9-C10-C11 41°; C9-C10-C11-N12 -124° | 0.24 |
| 4 | H17-N1-S2-O3 -131°; N1-S2-C5-C6 -93°; N8-C9-C10-C11 -142°; C9-C10-C11-N12 -100° | 0.32 |
| 5 | H17-N1-S2-O3 0°; N1-S2-C5-C6 85°; N8-C9-C10-C11 45°; C9-C10-C11-N12 -127° | 0.41 |